Conformers, computed (isolated molecules, atoms numbered as in the SMILES, hydrogens last, ±0.1 kcal/mol):

CS[C@H](Br)OCc1nnc2cccc([C@@H](CO)c3cc[nH]c3)c2n1:

conformer,shape,ΔE (kcal/mol)
1,C1-S2-C3-Br4 -176°; S2-C3-O5-C6 54°; C3-O5-C6-C7 -113°; O5-C6-C7-N8 -67°; C13-C14-C15-C16 -28°,0.00
2,C1-S2-C3-Br4 -178°; S2-C3-O5-C6 59°; C3-O5-C6-C7 -155°; O5-C6-C7-N8 -109°; C13-C14-C15-C16 -25°,0.01
3,C1-S2-C3-Br4 -180°; S2-C3-O5-C6 58°; C3-O5-C6-C7 -152°; O5-C6-C7-N8 170°; C13-C14-C15-C16 -99°; hydrogen bond O17-H···N24 2.03 Å,1.08
4,C1-S2-C3-Br4 -180°; S2-C3-O5-C6 60°; C3-O5-C6-C7 -158°; O5-C6-C7-N8 -85°; C13-C14-C15-C16 -22°,1.38

CS[C@H](Br)c1cnnc(S)c1:

conformer,shape,ΔE (kcal/mol)
1,C1-S2-C3-Br4 -64°; S2-C3-C5-C6 -122°; N8-C9-S10-H17 0°,0.00
2,C1-S2-C3-Br4 69°; S2-C3-C5-C6 -77°; N8-C9-S10-H17 0°,0.15
3,C1-S2-C3-Br4 68°; S2-C3-C5-C6 91°; N8-C9-S10-H17 0°,0.88

CS[C@](C#CNN)(c1nnc[nH]1)[C@@H](O)NO:

conformer,shape,ΔE (kcal/mol)
1,C1-S2-C3-C4 166°; C5-N6-N7-H21 -82°; S2-C3-C8-N9 -90°; S2-C3-C13-O14 -56°; C3-C13-O14-H26 57°; hydrogen bond N15-H···N9 2.06 Å,0.00
2,C1-S2-C3-C4 166°; C5-N6-N7-H21 -93°; S2-C3-C8-N9 -82°; S2-C3-C13-O14 -53°; C3-C13-O14-H26 46°; hydrogen bond O16-H···N9 1.91 Å,0.89
3,C1-S2-C3-C4 50°; C5-N6-N7-H21 -85°; S2-C3-C8-N9 103°; S2-C3-C13-O14 -66°; C3-C13-O14-H26 -34°; hydrogen bond O16-H···O14 2.08 Å,0.91
4,C1-S2-C3-C4 50°; C5-N6-N7-H21 -31°; S2-C3-C8-N9 -68°; S2-C3-C13-O14 -71°; C3-C13-O14-H26 63°; hydrogen bond N15-H···N9 2.11 Å,1.67
5,C1-S2-C3-C4 -61°; C5-N6-N7-H21 -87°; S2-C3-C8-N9 109°; S2-C3-C13-O14 55°; C3-C13-O14-H26 174°; hydrogen bond N12-H···O14 2.19 Å,2.20

CS[C@](C#N)(ON[C@]1([Si](C)(C)C)CCOS1)n1cnnc1C:

conformer,shape,ΔE (kcal/mol)
1,C1-S2-C3-C4 64°; S2-C3-O6-N7 176°; C3-O6-N7-C8 -147°; O6-N7-C8-Si9 -172°; N7-C8-Si9-C10 -52°,0.00
2,C1-S2-C3-C4 51°; S2-C3-O6-N7 174°; C3-O6-N7-C8 -147°; O6-N7-C8-Si9 175°; N7-C8-Si9-C10 59°,1.79
3,C1-S2-C3-C4 58°; S2-C3-O6-N7 170°; C3-O6-N7-C8 -145°; O6-N7-C8-Si9 -60°; N7-C8-Si9-C10 -164°,1.90
4,C1-S2-C3-C4 -174°; S2-C3-O6-N7 165°; C3-O6-N7-C8 -144°; O6-N7-C8-Si9 175°; N7-C8-Si9-C10 -65°,2.12

CS/C(C#N)=C(/O)n1ncnc1NN:

conformer,shape,ΔE (kcal/mol)
1,C1-S2-C3-C4 -56°; C3-C6-O7-H18 -169°; C3-C6-N8-N9 153°; N11-C12-N13-N14 -8°; C12-N13-N14-H21 86°; hydrogen bond O7-H···N9 1.99 Å,0.00
2,C1-S2-C3-C4 -88°; C3-C6-O7-H18 -6°; C3-C6-N8-N9 -38°; N11-C12-N13-N14 -11°; C12-N13-N14-H21 -31°,1.07
3,C1-S2-C3-C4 110°; C3-C6-O7-H18 -168°; C3-C6-N8-N9 150°; N11-C12-N13-N14 -8°; C12-N13-N14-H21 86°; hydrogen bond O7-H···N9 2.01 Å,1.18

CS[C@H](C#N)Oc1nc[nH]n1:

conformer,shape,ΔE (kcal/mol)
1,C1-S2-C3-C4 52°; S2-C3-O6-C7 -78°; C3-O6-C7-N8 168°,0.00
2,C1-S2-C3-C4 56°; S2-C3-O6-C7 -164°; C3-O6-C7-N8 -173°,0.41
3,C1-S2-C3-C4 56°; S2-C3-O6-C7 -166°; C3-O6-C7-N8 14°,0.58
4,C1-S2-C3-C4 -171°; S2-C3-O6-C7 -164°; C3-O6-C7-N8 179°,1.91
5,C1-S2-C3-C4 -72°; S2-C3-O6-C7 -82°; C3-O6-C7-N8 -20°,3.22